# Proton affinities of ClC1CCCSCC(Cl)C1 (calculated, isolated molecules, 298.15 K, from a machine-learned potential, ±2 kJ/mol)

| ion formed | atom | proton affinity (kJ/mol) |
| --- | --- | --- |
| ClC1CCC[SH+]CC(Cl)C1 | S | 814.6 |